Calculated conformers (isolated molecules, atoms numbered as in the SMILES, hydrogens last, machine-learned potential, ±0.1 kcal/mol)

**CO[C@H]1CC[C@H](/C=N\O)[C@H]2CCSCOC[C@@H]2C1**

conformer	shape	ΔE (kcal/mol)
1	C1-O2-C3-C4 158°; C5-C6-C7-N8 106°; C7-N8-O9-H29 -180°	0.00
2	C1-O2-C3-C4 162°; C5-C6-C7-N8 112°; C7-N8-O9-H29 -180°	0.60
3	C1-O2-C3-C4 159°; C5-C6-C7-N8 -66°; C7-N8-O9-H29 -180°	1.72
4	C1-O2-C3-C4 65°; C5-C6-C7-N8 -66°; C7-N8-O9-H29 -180°	1.88
5	C1-O2-C3-C4 81°; C5-C6-C7-N8 -60°; C7-N8-O9-H29 179°	2.49

**O/N=C(/OC(F)(F)F)[C@H]1CCO[C@H]2NCO[C@H]2C1**

conformer	shape	ΔE (kcal/mol)
1	H19-O1-N2-C3 178°; N2-C3-O4-C5 -1°; C3-O4-C5-F6 -180°; N2-C3-C9-C10 104°	0.00
2	H19-O1-N2-C3 179°; N2-C3-O4-C5 -3°; C3-O4-C5-F6 -179°; N2-C3-C9-C10 111°	0.83
3	H19-O1-N2-C3 -179°; N2-C3-O4-C5 4°; C3-O4-C5-F6 178°; N2-C3-C9-C10 -72°	1.53
4	H19-O1-N2-C3 180°; N2-C3-O4-C5 0°; C3-O4-C5-F6 62°; N2-C3-C9-C10 105°	4.68

**O/N=C(/OC(F)(F)F)[C@H]1CCO[C@H]2NCO[C@@H]2C1**

conformer	shape	ΔE (kcal/mol)
1	H19-O1-N2-C3 -179°; N2-C3-O4-C5 4°; C3-O4-C5-F6 179°; N2-C3-C9-C10 132°	0.00
2	H19-O1-N2-C3 -179°; N2-C3-O4-C5 -3°; C3-O4-C5-F6 -61°; N2-C3-C9-C10 125°	0.02
3	H19-O1-N2-C3 178°; N2-C3-O4-C5 2°; C3-O4-C5-F6 179°; N2-C3-C9-C10 100°	0.70
4	H19-O1-N2-C3 -179°; N2-C3-O4-C5 -1°; C3-O4-C5-F6 180°; N2-C3-C9-C10 -64°	1.38
5	H19-O1-N2-C3 -178°; N2-C3-O4-C5 5°; C3-O4-C5-F6 -63°; N2-C3-C9-C10 -72°	1.51

**Cc1ccc(C[C@H](C)OC(=O)CC(F)(F)F)cc1**

conformer	shape	ΔE (kcal/mol)
1	C4-C5-C6-C7 -75°; C5-C6-C7-C8 -70°; C6-C7-O9-C10 -80°; C7-O9-C10-O11 -4°; O9-C10-C12-C13 -90°	0.00
2	C4-C5-C6-C7 -76°; C5-C6-C7-C8 -70°; C6-C7-O9-C10 -82°; C7-O9-C10-O11 2°; O9-C10-C12-C13 81°	0.17
3	C4-C5-C6-C7 -101°; C5-C6-C7-C8 -179°; C6-C7-O9-C10 -152°; C7-O9-C10-O11 0°; O9-C10-C12-C13 91°	0.25
4	C4-C5-C6-C7 -109°; C5-C6-C7-C8 180°; C6-C7-O9-C10 -122°; C7-O9-C10-O11 -2°; O9-C10-C12-C13 -74°	0.49
5	C4-C5-C6-C7 105°; C5-C6-C7-C8 -66°; C6-C7-O9-C10 -156°; C7-O9-C10-O11 3°; O9-C10-C12-C13 90°	0.56

**CC(C)[C@H]1CCC[C@H](S(=O)(=O)[C@H](C=O)/N=C\c2cnon2)CC1**

conformer	shape	ΔE (kcal/mol)
1	C1-C2-C4-C5 -53°; C7-C8-S9-O10 63°; C8-S9-C12-C13 77°; S9-C12-C13-O14 -140°; S9-C12-N15-C16 -156°	0.00
2	C1-C2-C4-C5 69°; C7-C8-S9-O10 39°; C8-S9-C12-C13 -180°; S9-C12-C13-O14 -140°; S9-C12-N15-C16 -171°	0.36
3	C1-C2-C4-C5 -59°; C7-C8-S9-O10 -167°; C8-S9-C12-C13 77°; S9-C12-C13-O14 -141°; S9-C12-N15-C16 -105°	0.48
4	C1-C2-C4-C5 65°; C7-C8-S9-O10 172°; C8-S9-C12-C13 53°; S9-C12-C13-O14 -128°; S9-C12-N15-C16 -160°	0.82
5	C1-C2-C4-C5 -65°; C7-C8-S9-O10 39°; C8-S9-C12-C13 178°; S9-C12-C13-O14 -157°; S9-C12-N15-C16 -155°	1.22

**CC(C)[C@H]1CCC[C@H](S(=O)(=O)[C@@H](C=O)/N=C/c2cnon2)CC1**

conformer	shape	ΔE (kcal/mol)
1	C1-C2-C4-C5 -75°; C7-C8-S9-O10 -70°; C8-S9-C12-C13 179°; S9-C12-C13-O14 121°; S9-C12-N15-C16 -72°	0.00
2	C1-C2-C4-C5 -76°; C7-C8-S9-O10 -71°; C8-S9-C12-C13 -173°; S9-C12-C13-O14 149°; S9-C12-N15-C16 168°	1.21
3	C1-C2-C4-C5 -167°; C7-C8-S9-O10 170°; C8-S9-C12-C13 -77°; S9-C12-C13-O14 138°; S9-C12-N15-C16 103°	2.10
4	C1-C2-C4-C5 -174°; C7-C8-S9-O10 59°; C8-S9-C12-C13 -169°; S9-C12-C13-O14 150°; S9-C12-N15-C16 166°	2.19
5	C1-C2-C4-C5 -75°; C7-C8-S9-O10 56°; C8-S9-C12-C13 175°; S9-C12-C13-O14 150°; S9-C12-N15-C16 167°	2.51